Isomers (computed, gas phase, 298.15 K, ±0.9 kJ/mol):

**C10H19NS**

{"isomer": "C1CSC[C@H]2CCNCC[C@@H]2C1", "enthalpy_above_the_lowest_of_these_kj_per_mol": 7.9}
{"isomer": "C1CSC[C@H]2CCNCC[C@H]2C1", "enthalpy_above_the_lowest_of_these_kj_per_mol": 0.0}

**C6H8N2O3**

{"isomer": "N[C@H]1C(=O)NC(=O)[C@H]1[C@@H]1CO1", "enthalpy_above_the_lowest_of_these_kj_per_mol": 7.7}
{"isomer": "N[C@H]1C(=O)NC(=O)[C@@H]1[C@@H]1CO1", "enthalpy_above_the_lowest_of_these_kj_per_mol": 3.6}
{"isomer": "N[C@H]1C(=O)NC(=O)[C@H]1[C@H]1CO1", "enthalpy_above_the_lowest_of_these_kj_per_mol": 2.7}
{"isomer": "N[C@H]1C(=O)NC(=O)[C@@H]1[C@H]1CO1", "enthalpy_above_the_lowest_of_these_kj_per_mol": 0.0}